Molecules relaxed and distorted: calculated positions (bohr); atoms in the order of the SMILES, hydrogens last

C=C[C@@H](N/C=C/c1ccccc1)OC(C)=O

0.0408 hartree higher:
31
positions
C -3.303 -5.383 3.433
C -1.302 -4.391 4.584
C 1.183 -3.904 3.312
N 0.691 -3.632 0.794
C -0.262 -1.618 -0.364
C 0.371 -0.437 -2.513
C -1.057 1.643 -3.649
C 0.108 3.150 -5.482
C -1.156 5.173 -6.584
C -3.624 5.728 -5.879
C -4.817 4.229 -4.075
C -3.555 2.205 -2.984
O 2.152 -1.610 4.505
C 4.587 -1.095 3.984
C 5.369 1.400 5.065
O 5.925 -2.474 2.756
H -3.259 -5.842 1.444
H -5.020 -5.758 4.472
H -1.350 -3.943 6.577
H 2.525 -5.405 3.735
H 2.733 -3.971 -0.181
H -1.890 -1.042 0.728
H 2.077 -1.015 -3.493
H 2.032 2.735 -6.036
H -0.212 6.311 -7.993
H -4.616 7.293 -6.735
H -6.746 4.624 -3.532
H -4.537 1.030 -1.629
H 4.604 1.645 6.955
H 7.413 1.529 5.078
H 4.598 2.892 3.873

Relaxed:
31
positions
C -3.303 -5.383 3.433
C -1.302 -4.391 4.584
C 1.183 -3.904 3.312
N 1.033 -3.689 0.632
C -0.262 -1.618 -0.364
C 0.371 -0.437 -2.513
C -1.057 1.643 -3.649
C 0.108 3.150 -5.482
C -1.156 5.173 -6.584
C -3.624 5.728 -5.879
C -4.817 4.229 -4.075
C -3.555 2.205 -2.984
O 2.152 -1.610 4.505
C 4.587 -1.095 3.984
C 5.369 1.400 5.065
O 5.925 -2.474 2.756
H -3.259 -5.842 1.444
H -5.020 -5.758 4.472
H -1.350 -3.943 6.577
H 2.525 -5.405 3.735
H 2.733 -3.971 -0.181
H -1.890 -1.042 0.728
H 2.077 -1.015 -3.493
H 2.032 2.735 -6.036
H -0.212 6.311 -7.993
H -4.616 7.293 -6.735
H -6.746 4.624 -3.532
H -4.537 1.030 -1.629
H 4.604 1.645 6.955
H 7.413 1.529 5.078
H 4.598 2.892 3.873

C=C(C)C/C=C\CF

Relaxed:
19
positions
C 2.262 4.714 -0.194
C 1.285 2.435 -0.646
C -0.355 1.903 -2.893
C 1.765 0.233 1.106
C -0.594 -0.541 2.484
C -2.044 -2.556 2.033
C -1.618 -4.489 0.038
F -1.488 -6.881 1.134
H 3.450 5.055 1.434
H 1.901 6.289 -1.443
H -0.610 3.585 -4.046
H 0.486 0.428 -4.067
H -2.209 1.225 -2.302
H 2.525 -1.344 0.019
H 3.194 0.775 2.487
H -1.184 0.744 3.968
H -3.709 -2.853 3.187
H -3.189 -4.534 -1.296
H 0.128 -4.190 -1.001

0.0545 hartree higher:
19
positions
C 2.172 4.629 -0.102
C 1.396 2.491 -0.828
C -0.309 1.785 -2.897
C 1.822 0.332 1.118
C -0.564 -0.582 2.476
C -2.129 -2.619 1.931
C -1.580 -4.669 -0.008
F -1.549 -6.892 1.209
H 3.398 5.099 1.437
H 1.822 6.438 -1.664
H -0.744 3.580 -4.121
H 0.531 0.428 -3.987
H -2.200 1.249 -2.199
H 2.546 -1.338 -0.029
H 3.252 0.805 2.432
H -1.022 0.558 4.046
H -3.684 -2.920 3.322
H -3.172 -4.596 -1.242
H 0.082 -4.198 -1.101

C=CC/C=C/C=C\C=C/C#N

0.0197 hartree higher:
22
positions
C 6.762 0.867 -1.856
C 5.190 -1.149 -1.789
C 3.531 -1.789 -3.937
C 0.794 -1.708 -3.394
C -0.219 -0.731 -1.185
C -2.939 -0.740 -0.775
C -4.081 0.251 1.371
C -2.846 1.250 3.426
C -4.066 2.198 5.519
C -6.793 2.154 5.794
N -8.935 2.130 5.960
H 6.882 2.110 -3.423
H 7.965 1.226 -0.198
H 5.120 -2.354 -0.223
H 3.928 -3.711 -4.645
H 3.873 -0.599 -5.677
H -0.520 -2.539 -4.726
H 0.931 0.078 0.115
H -4.139 -1.548 -2.249
H -6.144 0.081 1.391
H -0.908 1.456 3.442
H -3.022 3.076 7.115

Relaxed:
22
positions
C 6.733 0.853 -1.820
C 5.205 -1.148 -1.839
C 3.488 -1.821 -3.982
C 0.726 -1.736 -3.340
C -0.260 -0.766 -1.216
C -2.956 -0.730 -0.753
C -4.139 0.195 1.312
C -2.886 1.327 3.454
C -4.098 2.242 5.502
C -6.785 2.171 5.735
N -8.967 2.115 5.928
H 6.807 2.143 -3.403
H 7.949 1.244 -0.228
H 5.169 -2.399 -0.216
H 3.936 -3.729 -4.643
H 3.848 -0.567 -5.585
H -0.551 -2.513 -4.746
H 1.000 0.030 0.186
H -4.123 -1.534 -2.231
H -6.182 0.092 1.395
H -0.848 1.462 3.443
H -3.071 3.071 7.057